Computed positions (Å), relaxed positions (Å), forces (kcal/mol/Å, ±0.2) and work on the way back, half of force times distance (kcal/mol), a distorted molecule. Atoms in the order of the SMILES, hydrogens last

## C=CCCC(OC)(OC)C1CC1

atom x y z x0 y0 z0 Fx Fy Fz work
C1 -0.808 3.631 1.388 -0.808 3.631 1.388 0.8 -0.6 -0.6 0.0
C2 0.187 3.265 0.580 0.187 3.265 0.580 -0.2 0.0 0.8 0.0
C3 0.497 1.867 0.131 0.497 1.867 0.131 1.0 1.6 -1.0 0.0
C4 -0.476 0.816 0.634 -0.476 0.816 0.634 -1.7 0.4 -22.9 0.0
C5 -0.232 -0.585 0.080 -0.232 -0.585 0.080 12.6 -19.9 1.2 0.0
O6 -1.334 -1.327 0.569 -1.334 -1.327 0.569 20.1 17.3 -30.4 0.0
C7 -1.343 -2.703 0.235 -1.343 -2.703 0.235 -1.4 -7.9 -0.4 0.0
O8 -0.176 -0.628 -1.754 -0.192 -0.616 -1.330 87.8 -38.7 172.9 35.7
C9 -1.342 -0.102 -1.976 -1.342 -0.102 -1.976 -69.7 32.6 -89.5 0.0
C10 1.079 -1.164 0.558 1.079 -1.164 0.558 -3.7 -0.6 -16.3 0.0
C11 1.789 -2.247 -0.206 1.789 -2.247 -0.206 1.3 0.1 0.2 0.0
C12 2.369 -0.866 -0.155 2.369 -0.866 -0.155 -1.1 -0.1 -2.1 0.0
H13 -1.505 2.916 1.802 -1.505 2.916 1.802 -0.3 0.1 0.0 0.0
H14 -0.947 4.667 1.657 -0.947 4.667 1.657 -0.1 0.3 0.2 0.0
H15 0.853 4.033 0.202 0.853 4.033 0.202 -0.2 -0.6 0.0 0.0
H16 1.512 1.619 0.451 1.512 1.619 0.451 -0.1 -0.1 0.2 0.0
H17 0.530 1.849 -0.962 0.530 1.849 -0.962 -0.6 -0.7 0.2 0.0
H18 -1.501 1.095 0.388 -1.501 1.095 0.388 -0.1 0.8 0.0 0.0
H19 -0.431 0.744 1.721 -0.431 0.744 1.721 1.1 -4.0 -0.1 0.0
H20 -2.325 -3.074 0.520 -2.325 -3.074 0.520 0.8 0.6 0.0 0.0
H21 -0.577 -3.255 0.780 -0.577 -3.255 0.780 0.0 0.9 0.0 0.0
H22 -1.196 -2.853 -0.836 -1.196 -2.853 -0.836 0.1 2.0 0.7 0.0
H23 -2.254 -0.531 -1.560 -2.254 -0.531 -1.560 2.9 -8.1 9.0 0.0
H24 -1.394 0.986 -1.903 -1.394 0.986 -1.903 -1.5 6.0 4.2 0.0
H25 -1.254 -0.381 -3.023 -1.254 -0.381 -3.023 -45.6 18.1 -27.6 0.0
H26 1.129 -1.225 1.637 1.129 -1.225 1.637 -1.6 0.5 0.6 0.0
H27 2.267 -3.027 0.369 2.267 -3.027 0.369 0.2 0.0 0.0 0.0
H28 1.350 -2.555 -1.141 1.350 -2.555 -1.141 -0.5 0.3 -0.3 0.0
H29 3.247 -0.698 0.449 3.247 -0.698 0.449 0.0 0.0 0.5 0.0
H30 2.302 -0.280 -1.059 2.302 -0.280 -1.059 -0.3 -0.3 0.4 0.0

Sum of the work: 35.7 kcal/mol. Energy above the relaxed shape: 47.4 kcal/mol